Calculated positions (Å), relaxed molecules. Atoms in the order of the SMILES, hydrogens last

atom,x (Å),y (Å),z (Å)
C1,0.010,-3.453,0.059
C2,0.131,-2.019,-0.171
C3,0.230,-0.827,-0.355
C4,0.361,0.565,-0.600
C5,-0.143,1.521,0.201
C6,0.018,2.937,-0.099
N7,-0.416,3.917,0.597
H8,-0.558,-3.923,-0.743
H9,-0.497,-3.651,1.000
H10,0.994,-3.919,0.094
H11,0.901,0.860,-1.493
H12,-0.687,1.250,1.099
H13,0.565,3.175,-1.011
H14,-0.909,3.569,1.421

Bonds of each atom but hydrogen, with their lengths:
C1: C2 1.457, H8 1.089, H9 1.087, H10 1.089
C2: C1 1.457, C3 1.210
C3: C2 1.210, C4 1.419
C4: C3 1.419, C5 1.345, H11 1.084
C5: C4 1.345, C6 1.456, H12 1.084
C6: C5 1.456, N7 1.278, H13 1.090
N7: C6 1.278, H14 1.021

Double bonds: C4=C5, C6=N7
Triple bond: C2#C3

SMILES: CC#C/C=C/C=N

---

atom,x (Å),y (Å),z (Å)
C1,-1.436,-1.287,2.290
C2,-1.348,0.012,2.021
C3,-0.873,0.538,0.702
S4,0.641,1.509,0.992
C5,1.374,1.542,-0.602
C6,1.701,0.456,-1.307
O7,1.432,-0.798,-0.880
C8,2.097,-1.816,-1.616
C9,-1.955,1.371,0.038
F10,-1.548,1.905,-1.116
F11,-2.378,2.370,0.816
F12,-3.021,0.607,-0.241
H13,-1.772,-1.637,3.255
H14,-1.172,-2.032,1.551
H15,-1.612,0.748,2.771
H16,-0.633,-0.284,0.031
H17,1.573,2.512,-1.033
H18,2.156,0.541,-2.288
H19,1.727,-2.764,-1.241
H20,1.873,-1.734,-2.681
H21,3.175,-1.758,-1.461

Bonds of each atom but hydrogen, with their lengths:
C1: C2 1.329, H13 1.080, H14 1.082
C2: C1 1.329, C3 1.497, H15 1.083
C3: C2 1.497, S4 1.822, C9 1.518, H16 1.088
S4: C3 1.822, C5 1.755
C5: S4 1.755, C6 1.335, H17 1.080
C6: C5 1.335, O7 1.352, H18 1.085
O7: C6 1.352, C8 1.421
C8: O7 1.421, H19 1.085, H20 1.091, H21 1.091
C9: C3 1.518, F10 1.335, F11 1.335, F12 1.341
F10: C9 1.335
F11: C9 1.335
F12: C9 1.341

Double bonds: C1=C2, C5=C6

SMILES: C=C[C@H](S/C=C\OC)C(F)(F)F

---

atom,x (Å),y (Å),z (Å)
C1,-0.879,2.968,1.437
C2,-0.621,2.386,0.414
C3,-0.341,1.656,-0.821
C4,-1.304,0.501,-1.031
C5,-1.081,-0.327,-2.305
O6,-1.012,-0.089,-3.481
N7,-0.972,-1.481,-1.578
C8,-1.077,-0.850,-0.263
C9,0.154,-0.985,0.571
C10,1.438,-1.211,0.150
C11,2.369,-1.249,1.222
C12,1.774,-1.051,2.435
S13,0.086,-0.822,2.279
H14,-1.095,3.485,2.338
H15,-0.429,2.328,-1.675
H16,0.686,1.290,-0.803
H17,-2.335,0.842,-0.951
H18,-0.765,-2.428,-1.850
H19,-1.956,-1.168,0.297
H20,1.699,-1.349,-0.889
H21,3.427,-1.418,1.099
H22,2.236,-1.030,3.408

Bonds of each atom but hydrogen, with their lengths:
C1: C2 1.205, H14 1.061
C2: C1 1.205, C3 1.462
C3: C2 1.462, C4 1.518, H15 1.090, H16 1.090
C4: C3 1.518, C5 1.536, C8 1.571, H17 1.089
C5: C4 1.536, O6 1.202, N7 1.368
O6: C5 1.202
N7: C5 1.368, C8 1.462, H18 1.007
C8: C4 1.571, N7 1.462, C9 1.493, H19 1.090
C9: C8 1.493, C10 1.370, S13 1.717
C10: C9 1.370, C11 1.420, H20 1.080
C11: C10 1.420, C12 1.366, H21 1.078
C12: C11 1.366, S13 1.711, H22 1.077
S13: C9 1.717, C12 1.711

Double bond: C5=O6
Triple bond: C1#C2
Aromatic bonds: C9:C10, C9:S13, C10:C11, C11:C12, C12:S13

SMILES: C#CC[C@H]1C(=O)N[C@H]1c1cccs1

---

atom,x (Å),y (Å),z (Å)
O1,-0.714,3.301,-0.472
C2,-0.369,2.591,0.713
C3,-1.467,1.586,0.976
C4,-1.596,0.563,-0.131
O5,-0.389,-0.196,-0.202
Si6,-0.176,-1.406,-1.299
C7,1.503,-2.121,-0.946
C8,1.766,-2.332,0.547
O9,1.900,-1.109,1.247
H10,0.009,3.888,-0.696
H11,0.586,2.077,0.587
H12,-0.285,3.275,1.561
H13,-2.417,2.113,1.078
H14,-1.265,1.073,1.917
H15,-1.768,1.064,-1.085
H16,-2.435,-0.107,0.071
H17,-1.236,-2.424,-1.100
H18,-0.294,-0.885,-2.678
H19,2.284,-1.477,-1.354
H20,1.574,-3.080,-1.470
H21,2.705,-2.862,0.694
H22,0.972,-2.946,0.988
H23,1.115,-0.585,1.053

Bonds of each atom but hydrogen, with their lengths:
O1: C2 1.424, H10 0.958
C2: O1 1.424, C3 1.512, H11 1.092, H12 1.093
C3: C2 1.512, C4 1.513, H13 1.091, H14 1.091
C4: C3 1.513, O5 1.428, H15 1.091, H16 1.093
O5: C4 1.428, Si6 1.647
Si6: O5 1.647, C7 1.859, H17 1.483, H18 1.479
C7: Si6 1.859, C8 1.531, H19 1.091, H20 1.095
C8: C7 1.531, O9 1.416, H21 1.088, H22 1.096
O9: C8 1.416, H23 0.964

SMILES: OCCCO[SiH2]CCO